**Proton affinities, calculated (isolated molecules, 298.15 K, ±0.5 kcal/mol)**

CC(C)(C)c1nnns1:

ion formed: atom | proton affinity (kcal/mol)
- CC(C)(C)c1[nH+]nns1: N | 207.2
- CC(C)(C)c1n[nH+]ns1: N | 204.4
- CC(C)(C)c1nn[nH+]s1: N | 196.8

C=Cc1cccc(OC)c1:

- C=Cc1cccc([OH+]C)c1: O | 188.2

CN(C)NC(C(=O)O)C(F)F:

- C[NH+](C)NC(C(=O)O)C(F)F: N | 222.1
- CN(C)[NH2+]C(C(=O)O)C(F)F: N | 215.5